Chair cut from different solids and heated, 1.5 ps at each temperature, calculated

cut from	atoms	300 K	700 K	1100 K	1600 K	2200 K
potassium bromide	K12Br12	loses its shape without heat	loses its shape without heat	loses its shape without heat	loses its shape without heat	loses its shape without heat
lithium fluoride	Li19F19	loses its shape without heat	loses its shape without heat	loses its shape without heat	loses its shape without heat	loses its shape without heat
copper	Cu40	loses its shape without heat	loses its shape without heat	loses its shape without heat	loses its shape without heat	loses its shape without heat
calcium oxide	Ca21O21	loses its shape without heat	loses its shape without heat	loses its shape without heat	loses its shape without heat	loses its shape without heat
lithium fluoride	Li21F21	loses its shape without heat	loses its shape without heat	loses its shape without heat	loses its shape without heat	loses its shape without heat
silver chloride	Ag17Cl17	loses its shape without heat	loses its shape without heat	loses its shape without heat	loses its shape without heat	loses its shape without heat
potassium bromide	K22Br22	loses its shape without heat	loses its shape without heat	loses its shape without heat	loses its shape without heat	loses its shape without heat
copper	Cu30	loses its shape without heat	loses its shape without heat	loses its shape without heat	loses its shape without heat	loses its shape without heat
copper	Cu52	loses its shape without heat	loses its shape without heat	loses its shape without heat	loses its shape without heat	loses its shape without heat
lithium fluoride	Li21F21	loses its shape without heat	loses its shape without heat	loses its shape without heat	loses its shape without heat	loses its shape without heat
potassium bromide	K22Br22	bends but holds	bends but holds	rearranges	loses its order	loses its order
diamond	C12H18	bends but holds	bends but holds	bends but holds	bends but holds	bends but holds
copper	Cu40	loses its shape without heat	loses its shape without heat	loses its shape without heat	loses its shape without heat	loses its shape without heat
potassium bromide	K19Br19	loses its shape without heat	loses its shape without heat	loses its shape without heat	loses its shape without heat	loses its shape without heat
lithium fluoride	Li19F19	loses its shape without heat	loses its shape without heat	loses its shape without heat	loses its shape without heat	loses its shape without heat
silicon	H18Si12	holds its shape	holds its shape	holds its shape	holds its shape	holds its shape
copper	Cu46	loses its shape without heat	loses its shape without heat	loses its shape without heat	loses its shape without heat	loses its shape without heat
magnesium oxide	Mg21O21	loses its shape without heat	loses its shape without heat	loses its shape without heat	loses its shape without heat	loses its shape without heat
lithium fluoride	Li16F16	bends but holds	bends but holds	rearranges	loses its order	loses its order and sheds a piece
silver chloride	Ag16Cl16	loses its shape without heat	loses its shape without heat	loses its shape without heat	loses its shape without heat	loses its shape without heat
calcium oxide	Ca26O26	loses its shape without heat	loses its shape without heat	loses its shape without heat	loses its shape without heat	loses its shape without heat
lithium fluoride	Li21F21	bends but holds	bends but holds	loses its order and draws into a ball	loses its order	loses its order
magnesium oxide	Mg24O24	bends but holds	bends but holds	folds up	bends but holds	rearranges